Calculated bond dissociation enthalpies of NCc1ncc(C(=O)O)cn1 (isolated molecules, 298.15 K, ±2 kJ/mol):

bond: radicals formed, bond dissociation enthalpy (kJ/mol)
O-H: NCc1ncc(C([O])=O)cn1 + [H], 465
C-O: NCc1ncc([C]=O)cn1 + [OH], 461
C-C: NCc1nc[c]cn1 + O=[C]O, 449
C-H: NCc1n[c]c(C(=O)O)cn1 + [H], 449
N-H: [NH]Cc1ncc(C(=O)O)cn1 + [H], 419
C-C: [CH2]N + O=C(O)c1cn[c]nc1, 400
C-N: [NH2] + [CH2]c1ncc(C(=O)O)cn1, 316
C-H: N[CH]c1ncc(C(=O)O)cn1 + [H], 307